# Geometry of CC(C)CC(=O)CC(=O)O, C7H12O3, computed (gas phase, Å, at the energy minimum)

Rotational constants (GHz): 3.520, 0.559, 0.521

22
CC(C)CC(=O)CC(=O)O
H -1.116 -2.377 -0.600
H -1.268 2.606 -1.417
C -0.299 0.154 -0.638
H -1.121 2.131 1.113
H 1.633 -2.484 1.258
C 0.193 -3.524 0.628
C -0.039 2.031 1.003
H 0.091 2.179 -2.458
H -0.168 -0.150 -1.684
C -0.182 2.508 -1.455
H 0.404 3.010 1.180
H 0.247 3.496 -1.295
O -0.318 -4.581 0.381
H -1.381 0.168 -0.471
H 0.326 1.355 1.773
C -0.522 -2.219 0.298
O 1.376 -3.428 1.231
C 0.307 1.530 -0.394
H 1.391 1.435 -0.471
H -1.240 -2.042 1.106
O 1.384 -0.842 0.728
C 0.301 -0.955 0.183